Computed positions (Å), relaxed positions (Å), forces (eV/Å, ±0.009) and work on the way back, half of force times distance (eV), distorted molecules. Atoms in the order of the SMILES, hydrogens last

CC(=O)C[C@H](O)Oc1ccccc1

{"atoms": ["C", "C", "O", "C", "C", "O", "O", "C", "C", "C", "C", "C", "C", "H", "H", "H", "H", "H", "H", "H", "H", "H", "H", "H", "H"],
 "positions": [[-0.043, -0.613, 3.664], [-1.063, -0.85, 2.594], [-1.452, -1.966, 2.307], [-1.596, 0.358, 1.847], [-1.379, 0.181, 0.349], [-2.072, -0.9, -0.169], [0.029, 0.053, 0.21], [0.566, 0.198, -1.042], [1.949, 0.359, -1.086], [2.588, 0.523, -2.305], [1.854, 0.528, -3.488], [0.478, 0.36, -3.434], [-0.18, 0.189, -2.218], [-0.432, 0.094, 4.399], [0.834, -0.151, 3.206], [0.229, -1.547, 4.144], [-2.666, 0.437, 2.036], [-1.107, 1.271, 2.18], [-1.707, 1.063, -0.203], [-1.997, -1.621, 0.474], [2.501, 0.359, -0.157], [3.661, 0.652, -2.329], [2.352, 0.654, -4.438], [-0.158, 0.349, -4.439], [-1.244, 0.016, -2.195]],
 "relaxed_positions": [[-0.043, -0.613, 3.664], [-1.063, -0.85, 2.594], [-1.452, -1.966, 2.307], [-1.596, 0.358, 1.847], [-1.379, 0.181, 0.349], [-2.072, -0.9, -0.169], [0.029, 0.053, 0.21], [0.566, 0.198, -1.042], [1.949, 0.359, -1.086], [2.588, 0.523, -2.305], [1.854, 0.528, -3.488], [0.478, 0.36, -3.434], [-0.18, 0.189, -2.218], [-0.432, 0.094, 4.399], [0.834, -0.151, 3.206], [0.229, -1.547, 4.144], [-2.666, 0.437, 2.036], [-1.107, 1.271, 2.18], [-1.707, 1.063, -0.203], [-1.997, -1.621, 0.474], [2.501, 0.359, -0.157], [3.661, 0.652, -2.329], [2.352, 0.654, -4.438], [-0.101, 0.349, -4.348], [-1.244, 0.016, -2.195]],
 "forces": [[0.009, 0.05, 0.003], [-0.012, 0.008, 0.01], [-0.001, -0.029, -0.005], [0.033, 0.004, -0.013], [0.017, 0.0, -0.008], [0.001, 0.02, -0.009], [-0.013, -0.007, 0.016], [0.016, 0.01, -0.038], [0.022, 0.005, 0.024], [-0.044, -0.009, 0.027], [-0.009, -0.004, -0.119], [-1.374, -0.008, -2.181], [-0.09, -0.015, -0.062], [0.007, -0.015, -0.016], [-0.012, -0.013, 0.011], [0.003, -0.009, 0.0], [-0.031, 0.0, 0.001], [-0.001, 0.006, -0.002], [-0.002, -0.004, 0.005], [0.001, -0.018, 0.011], [-0.003, -0.001, -0.011], [-0.008, -0.004, -0.014], [-0.002, 0.004, 0.003], [1.482, 0.024, 2.356], [0.013, 0.004, 0.008]],
 "work": [[0.0], [0.0], [0.0], [0.0], [0.0], [0.0], [0.0], [0.0], [0.0], [0.0], [0.0], [0.0], [0.0], [0.0], [0.0], [0.0], [0.0], [0.0], [0.0], [0.0], [0.0], [0.0], [0.0], [0.149], [0.0]]}

Sum of the work: 0.149 eV. Energy above the relaxed shape: 0.166 eV

C=C(/C=C\Br)C(F)(F)F

{"atoms": ["C", "C", "C", "C", "Br", "C", "F", "F", "F", "H", "H", "H", "H"],
 "positions": [[-0.067, -0.499, 1.548], [0.186, -0.19, 0.336], [-0.308, 1.06, -0.663], [-1.836, 1.122, -0.748], [-3.11, 0.149, 0.122], [1.469, -0.784, -0.301], [2.324, 0.109, -0.62], [1.929, -1.51, 0.279], [1.191, -1.532, -1.563], [-1.06, -0.005, 1.952], [0.578, -1.18, 1.756], [0.295, 1.582, -1.381], [-1.97, 2.091, -1.309]],
 "relaxed_positions": [[-0.08, -0.536, 1.488], [0.277, -0.147, 0.263], [-0.406, 0.848, -0.569], [-1.711, 1.092, -0.686], [-3.096, 0.181, 0.197], [1.522, -0.71, -0.368], [2.406, 0.263, -0.636], [2.138, -1.604, 0.402], [1.245, -1.307, -1.534], [-0.947, -0.118, 1.971], [0.502, -1.268, 2.026], [0.233, 1.451, -1.204], [-2.084, 1.855, -1.35]],
 "forces": [[-6.819, 4.663, 0.395], [1.991, 4.875, -7.872], [-6.775, -4.46, 3.404], [7.4, 2.874, -1.364], [-0.272, 0.009, 0.068], [-15.279, 16.553, -16.216], [1.981, 3.818, -1.832], [13.915, -22.532, 18.656], [-0.615, 1.64, 0.499], [2.639, -1.545, 0.171], [2.998, -4.616, 3.496], [0.249, 0.12, 0.117], [-1.414, -1.399, 0.477]],
 "work": [[-0.054], [0.483], [0.965], [0.377], [0.001], [0.751], [0.39], [3.66], [0.175], [0.238], [0.561], [-0.005], [0.236]]}

Sum of the work: 7.778 eV. Energy above the relaxed shape: 6.819 eV

COc1ccc(CN(C)C(=O)CBr)cc1

{"atoms": ["C", "O", "C", "C", "C", "C", "C", "N", "C", "C", "O", "C", "Br", "C", "C", "H", "H", "H", "H", "H", "H", "H", "H", "H", "H", "H", "H", "H", "H"],
 "positions": [[2.911, -3.649, 0.517], [3.044, -2.597, -0.419], [1.963, -1.793, -0.597], [0.757, -1.931, 0.089], [-0.287, -1.049, -0.172], [-0.15, -0.024, -1.103], [-1.283, 0.939, -1.34], [-1.555, 1.767, -0.167], [-0.461, 2.6, 0.001], [-2.55, 1.378, 0.67], [-3.302, 0.446, 0.426], [-2.744, 2.158, 1.954], [-1.395, 1.641, 3.257], [1.064, 0.101, -1.778], [2.112, -0.773, -1.536], [3.865, -4.166, 0.523], [2.122, -4.342, 0.223], [2.701, -3.265, 1.517], [0.618, -2.714, 0.818], [-1.223, -1.161, 0.362], [-2.202, 0.41, -1.573], [-1.039, 1.606, -2.169], [-0.31, 3.328, -0.731], [0.392, 2.237, 0.477], [-0.846, 3.404, 0.947], [-3.699, 1.87, 2.373], [-2.677, 3.234, 1.841], [1.191, 0.892, -2.507], [3.053, -0.681, -2.06]],
 "relaxed_positions": [[2.911, -3.649, 0.517], [3.044, -2.597, -0.419], [1.963, -1.793, -0.597], [0.757, -1.931, 0.089], [-0.287, -1.049, -0.172], [-0.15, -0.024, -1.103], [-1.283, 0.939, -1.34], [-1.555, 1.767, -0.167], [-0.525, 2.734, 0.158], [-2.55, 1.378, 0.67], [-3.302, 0.446, 0.426], [-2.744, 2.158, 1.954], [-1.395, 1.641, 3.257], [1.064, 0.101, -1.778], [2.112, -0.773, -1.536], [3.865, -4.166, 0.523], [2.122, -4.342, 0.223], [2.701, -3.265, 1.517], [0.618, -2.714, 0.818], [-1.223, -1.161, 0.362], [-2.202, 0.41, -1.573], [-1.039, 1.606, -2.169], [-0.31, 3.328, -0.731], [0.392, 2.237, 0.477], [-0.846, 3.404, 0.947], [-3.699, 1.87, 2.373], [-2.677, 3.234, 1.841], [1.191, 0.892, -2.507], [3.053, -0.681, -2.06]],
 "forces": [[0.024, 0.02, 0.037], [-0.001, -0.001, -0.007], [-0.017, 0.004, 0.0], [0.012, -0.012, 0.012], [-0.004, -0.013, 0.026], [-0.008, -0.018, -0.031], [-0.612, -0.634, -0.333], [-0.241, -1.735, -1.823], [-2.473, 4.861, 6.048], [0.01, 0.142, 0.407], [0.127, 0.12, -0.083], [0.04, -0.015, -0.019], [-0.008, -0.003, -0.02], [-0.008, -0.014, -0.008], [-0.006, 0.014, -0.007], [-0.009, 0.003, -0.006], [-0.019, -0.017, -0.009], [0.009, -0.005, -0.017], [-0.002, 0.006, -0.013], [0.008, -0.002, -0.013], [0.004, -0.094, -0.11], [-0.022, -0.016, 0.025], [0.397, 0.487, -1.76], [1.547, -1.201, 0.113], [1.222, -1.891, -2.402], [-0.005, -0.007, -0.007], [0.034, 0.025, -0.016], [0.0, -0.002, 0.007], [-0.001, -0.004, 0.009]],
 "work": [[0.0], [0.0], [0.0], [0.0], [0.0], [0.0], [0.0], [0.0], [0.88], [0.0], [0.0], [0.0], [0.0], [0.0], [0.0], [0.0], [0.0], [0.0], [0.0], [0.0], [0.0], [0.0], [0.0], [0.0], [0.0], [0.0], [0.0], [0.0], [0.0]]}

Sum of the work: 0.880 eV. Energy above the relaxed shape: 1.042 eV

Nc1nc(=O)[nH]cc1-c1ccc([N+](=O)[O-])cc1

{"atoms": ["N", "C", "N", "C", "O", "N", "C", "C", "C", "C", "C", "C", "N", "O", "O", "C", "C", "H", "H", "H", "H", "H", "H", "H", "H"],
 "positions": [[0.534, -0.841, -2.526], [-0.059, 0.487, -2.261], [-0.591, 1.273, -3.335], [-1.13, 2.459, -3.096], [-1.437, 3.174, -4.22], [-1.405, 2.738, -1.658], [-1.068, 1.867, -0.791], [-0.318, 0.788, -0.983], [0.024, -0.042, 0.188], [1.326, -0.353, 0.425], [1.721, -1.205, 1.486], [0.751, -1.491, 2.445], [1.147, -2.389, 3.649], [2.378, -2.681, 3.657], [0.211, -2.618, 4.451], [-0.564, -1.169, 2.234], [-0.993, -0.345, 1.265], [0.538, -1.42, -1.852], [0.672, -0.957, -3.368], [-1.918, 3.567, -1.693], [-1.443, 2.377, 0.226], [2.181, -0.295, -0.359], [2.768, -1.452, 1.681], [-1.372, -1.312, 3.148], [-1.968, -0.089, 1.138]],
 "relaxed_positions": [[0.585, -0.686, -2.551], [-0.095, 0.458, -2.283], [-0.426, 1.197, -3.312], [-1.103, 2.377, -3.13], [-1.428, 3.135, -4.017], [-1.445, 2.698, -1.802], [-1.099, 1.941, -0.741], [-0.398, 0.79, -0.907], [0.0, -0.035, 0.249], [1.325, -0.457, 0.412], [1.705, -1.201, 1.52], [0.743, -1.518, 2.467], [1.137, -2.307, 3.64], [2.311, -2.633, 3.733], [0.266, -2.589, 4.449], [-0.576, -1.117, 2.342], [-0.942, -0.379, 1.225], [0.62, -1.415, -1.863], [0.62, -0.95, -3.521], [-1.942, 3.564, -1.683], [-1.387, 2.304, 0.235], [2.067, -0.182, -0.324], [2.724, -1.523, 1.664], [-1.292, -1.392, 3.1], [-1.972, -0.078, 1.098]],
 "forces": [[-3.29, 11.384, 4.181], [-0.522, -2.245, -5.61], [3.122, -3.82, 2.489], [-1.004, 1.857, -4.703], [0.739, -1.97, 6.745], [0.423, 0.69, -7.84], [-2.018, 3.514, 6.011], [-0.101, -0.853, 3.259], [-2.228, 0.774, 1.816], [3.165, -2.373, -1.254], [-0.496, 0.943, 1.302], [1.825, -1.813, -0.018], [-0.058, 1.478, -1.14], [-3.029, -0.079, 1.032], [2.662, -0.285, -0.986], [-3.467, 0.2, 4.974], [4.782, -0.158, -3.771], [0.206, -5.208, 5.446], [1.735, -2.3, -10.13], [-1.044, 1.352, 1.55], [1.205, -2.293, -1.511], [-1.894, 0.708, 1.157], [-0.515, -0.063, -0.297], [2.324, -0.219, -2.431], [-2.522, 0.777, -0.27]],
 "work": [[0.746], [0.104], [0.431], [-0.01], [0.726], [0.542], [0.312], [0.127], [0.085], [0.13], [0.028], [0.017], [0.066], [0.139], [0.07], [0.295], [0.2], [-0.035], [0.722], [0.018], [0.111], [0.168], [0.016], [0.16], [0.015]]}

Sum of the work: 5.183 eV. Energy above the relaxed shape: 5.438 eV